## Calculated conformers of CS[C@H]1C[C@@H]1Cl (gas phase, atoms numbered as in the SMILES, hydrogens last, machine-learned potential, ±0.4 kJ/mol)

conformer,shape,relative energy (kJ/mol)
1,C1-S2-C3-C4 -148°,0.00
2,C1-S2-C3-C4 72°,2.40